Computed geometry and vibrations of O=CN(C[SiH3])CCCl, C4H10ClNOSi (isolated molecules, Å, at the energy minimum):

18
O=CN(C[SiH3])CCCl
C -0.18 1.05 -0.79
H -1.23 1.22 -0.55
H -0.11 1.10 -1.88
Cl -2.79 -1.01 0.39
H 1.03 -0.71 -2.21
O 1.18 -2.28 -0.92
C -1.28 -1.76 0.96
H -0.37 0.09 1.57
H 2.31 2.18 -0.56
H -1.46 -2.12 1.97
H 0.44 3.71 -0.42
Si 0.94 2.37 -0.04
H 0.74 -1.28 1.36
N 0.19 -0.30 -0.38
C -0.13 -0.77 0.95
C 0.84 -1.15 -1.22
H 0.95 2.25 1.43
H -1.06 -2.60 0.31

Harmonic vibrations (cm^-1): 42, 56, 91, 127, 136, 198, 254, 310, 326, 384, 492, 505, 544, 680, 721, 756, 816, 861, 929, 940, 959, 968, 1011, 1024, 1058, 1183, 1199, 1243, 1290, 1306, 1352, 1403, 1420, 1456, 1460, 1486, 1489, 1736, 2254, 2259, 2264, 2991, 3044, 3055, 3096, 3100, 3121, 3174
Zero-point energy: 362 kJ/mol
Entropy at 298.15 K (vibrations below 60 cm^-1 counted as 60): 423.2 J/(mol K)
Rotational constants (GHz): 1.653, 0.905, 0.670